Distorted molecules, calculated positions (Å) and forces (kcal/mol/Å, ±0.2). Atoms in the order of the SMILES, hydrogens last

## CC(=O)C[C@@H]1C[C@H]1[S@@](C)=O

Energy above the relaxed shape: 40.0 kcal/mol

Positions:
C1 1.114 -0.407 3.072
C2 0.235 -0.196 1.868
O3 -0.490 0.770 1.764
C4 0.305 -1.260 0.792
C5 -0.547 -0.955 -0.405
C6 -0.194 -1.519 -1.749
C7 0.001 -0.054 -1.474
S8 -1.136 1.058 -2.262
C9 -0.646 2.197 -1.061
O10 -0.575 1.435 -3.580
H11 0.909 -1.379 3.522
H12 0.946 0.382 3.798
H13 2.161 -0.410 2.767
H14 1.352 -1.385 0.499
H15 0.012 -2.211 1.247
H16 -1.603 -0.839 -0.200
H17 -1.002 -1.796 -2.411
H18 0.698 -2.121 -1.833
H19 1.010 0.330 -1.379
H20 0.203 2.734 -1.260
H21 -1.068 2.138 -0.138
H22 -1.488 3.250 -1.483

Forces:
C1 0.3 0.0 0.5
C2 -1.1 1.3 -0.1
O3 0.7 -1.9 1.2
C4 0.2 0.1 -0.2
C5 -0.9 1.2 -1.1
C6 4.7 -3.2 1.0
C7 -2.3 -27.1 -12.6
S8 17.6 -26.1 -1.2
C9 -112.2 120.6 -82.1
O10 -4.0 3.2 8.2
H11 -0.1 0.1 -0.2
H12 -0.1 0.0 0.0
H13 0.2 0.0 -0.1
H14 -0.3 0.1 0.1
H15 0.0 -0.1 0.0
H16 -0.2 -0.1 0.6
H17 0.4 0.3 -0.1
H18 -0.5 -1.9 0.6
H19 -0.8 0.6 -0.8
H20 60.5 11.7 -1.4
H21 -10.5 -20.4 63.5
H22 48.4 -58.3 24.3

Bond to hydrogen, length, relaxed length, force on H away from its neighbour:
C1–H11 1.091 1.091 -0.2
C1–H12 1.085 1.085 0.0
C1–H13 1.091 1.091 0.2
C4–H14 1.094 1.094 -0.3
C4–H15 1.094 1.094 0.1
C5–H16 1.082 1.082 0.3
C6–H17 1.081 1.081 -0.3
C6–H18 1.079 1.079 0.6
C7–H19 1.084 1.084 -0.6
C9–H20 1.024 1.088 56.6
C9–H21 1.017 1.089 63.2
C9–H22 1.413 1.087 -79.6

## CS[C@@H]1C(=O)OC[C@H]1CO

Energy above the relaxed shape: 77.3 kcal/mol

Positions:
C1 -1.725 0.639 -2.833
S2 -0.202 -0.329 -2.151
C3 -0.406 -0.096 -0.425
C4 -0.420 1.518 0.087
O5 -1.392 2.119 -0.106
O6 0.791 1.721 0.416
C7 1.642 0.464 0.436
C8 0.732 -0.720 0.461
C9 0.430 -1.146 1.822
O10 1.522 -1.541 2.452
H11 -1.729 1.501 -2.464
H12 -1.706 0.496 -3.835
H13 -2.645 0.135 -2.191
H14 -1.404 -0.610 0.004
H15 2.273 0.579 1.253
H16 2.317 0.545 -0.465
H17 1.267 -1.429 -0.104
H18 -0.029 -0.397 2.335
H19 -0.483 -1.870 1.648
H20 1.236 -1.885 3.411

Forces:
C1 -25.4 -204.3 83.2
S2 -16.8 18.3 -27.5
C3 -64.6 -18.9 96.1
C4 15.2 -171.6 -67.0
O5 -51.7 81.3 10.3
O6 66.1 27.9 36.6
C7 7.5 46.9 -47.3
C8 10.5 61.1 -65.9
C9 -108.8 -43.8 -56.2
O10 40.5 -68.7 111.7
H11 11.9 171.6 53.5
H12 -6.5 -7.4 -65.4
H13 45.9 19.6 -51.7
H14 38.0 28.4 -30.1
H15 19.2 5.1 39.3
H16 -25.6 -3.9 15.7
H17 9.2 -35.7 -10.0
H18 -32.9 61.6 33.2
H19 41.1 4.8 17.5
H20 27.2 27.6 -76.3

Bond to hydrogen, length, relaxed length, force on H away from its neighbour:
C1–H11 0.938 1.085 178.8
C1–H12 1.012 1.089 65.7
C1–H13 1.230 1.087 -69.4
C3–H14 1.202 1.088 -54.4
C7–H15 1.039 1.085 43.1
C7–H16 1.129 1.088 -28.1
C8–H17 1.053 1.089 34.1
C9–H18 1.017 1.095 76.9
C9–H19 1.178 1.094 -37.4
O10–H20 1.058 0.958 -85.5

## C=C[C@@H]1CC[C@H](B(O)O)C1=O

Energy above the relaxed shape: 197.2 kcal/mol

Positions:
C1 -0.234 -0.701 3.329
C2 -0.504 0.065 2.261
C3 0.609 -0.232 1.109
C4 0.676 1.044 0.416
C5 1.130 0.686 -0.895
C6 0.462 -0.414 -1.298
B7 -0.759 -0.009 -2.352
O8 -1.939 -0.772 -2.413
O9 -0.788 1.096 -3.029
C10 0.118 -0.943 -0.182
O11 -0.906 -1.901 -0.022
H12 -0.750 -0.491 4.259
H13 0.733 -0.901 3.770
H14 -1.384 0.325 1.989
H15 1.331 -0.623 1.300
H16 1.459 1.736 1.078
H17 -0.030 1.781 0.358
H18 2.285 0.542 -0.727
H19 1.319 1.545 -1.644
H20 1.134 -1.096 -1.899
H21 -1.948 -1.612 -1.663
H22 -1.498 1.136 -3.629

Forces:
C1 -3.7 60.5 69.3
C2 193.0 -144.5 -4.8
C3 -443.2 187.6 -98.9
C4 126.7 98.6 71.4
C5 222.9 184.3 -41.4
C6 0.2 -27.2 -257.4
B7 -58.5 -88.9 53.6
O8 31.1 -63.0 64.5
O9 54.1 51.5 -11.5
C10 -239.3 -239.7 238.2
O11 115.2 96.5 -28.7
H12 -32.8 -10.4 -2.9
H13 17.6 -19.2 -33.0
H14 -128.4 50.7 -40.4
H15 351.3 -168.3 116.7
H16 -27.8 -33.5 -44.5
H17 -75.7 17.7 10.0
H18 -37.2 -15.1 -7.9
H19 -28.4 -24.8 22.3
H20 -20.6 6.2 6.6
H21 14.7 78.6 -60.4
H22 -31.3 2.4 -20.8

Bond to hydrogen, length, relaxed length, force on H away from its neighbour:
C1–H12 1.084 1.080 11.1
C1–H13 1.081 1.082 5.8
C2–H14 0.957 1.085 143.3
C3–H15 0.843 1.097 405.4
C4–H16 1.237 1.088 -60.2
C4–H17 1.022 1.094 64.5
C5–H18 1.176 1.091 -35.8
C5–H19 1.155 1.087 -37.5
C6–H20 1.130 1.096 -19.5
O8–H21 1.126 0.967 -99.0
O9–H22 0.930 0.959 37.4

## CC(C)NC(=O)NP(C)C

Energy above the relaxed shape: 222.2 kcal/mol

Positions:
C1 0.321 -3.003 1.231
C2 -0.614 -2.399 0.395
C3 -1.845 -2.420 1.272
N4 0.065 -1.001 0.081
C5 -0.486 -0.203 -0.989
O6 -1.465 -0.754 -1.850
N7 -0.194 0.940 -1.020
P8 0.999 1.917 -0.002
C9 2.171 2.248 -1.200
C10 0.079 3.355 0.223
H11 0.185 -4.129 1.400
H12 1.409 -3.125 0.761
H13 0.621 -2.375 2.176
H14 -0.690 -2.780 -0.779
H15 -2.701 -1.635 0.399
H16 -2.381 -3.059 1.250
H17 -2.010 -1.871 1.997
H18 0.516 -0.564 0.769
H19 -0.325 1.272 -2.004
H20 1.669 2.941 -2.216
H21 2.723 1.451 -1.589
H22 2.944 3.106 -0.648
H23 0.592 4.092 0.795
H24 -0.178 3.911 -0.670
H25 -0.821 3.188 0.872

Forces:
C1 177.8 -86.0 49.2
C2 -10.4 67.7 -85.9
C3 174.6 302.8 -256.3
N4 -114.9 -69.3 -116.2
C5 -162.6 -356.9 8.5
O6 115.9 51.6 84.0
N7 101.4 304.9 -50.7
P8 -34.3 -95.3 30.0
C9 26.4 158.3 -60.3
C10 -50.4 43.8 11.7
H11 -12.8 40.2 12.7
H12 -43.7 14.2 9.3
H13 -27.7 -33.7 -31.0
H14 -8.6 11.3 80.2
H15 44.9 -42.5 50.1
H16 -250.9 -354.0 -10.8
H17 -0.1 121.2 170.5
H18 46.1 48.3 75.8
H19 -6.7 7.4 28.4
H20 34.3 -47.5 64.8
H21 18.5 -27.1 -8.0
H22 -45.0 -57.7 -38.0
H23 23.9 8.2 14.2
H24 -10.1 -4.6 -10.6
H25 14.3 -5.4 -21.4

Bond to hydrogen, length, relaxed length, force on H away from its neighbour:
C1–H11 1.147 1.089 -36.1
C1–H12 1.191 1.089 -45.0
C1–H13 1.174 1.092 -50.1
C2–H14 1.237 1.090 -79.1
C3–H15 1.453 1.088 -79.5
C3–H16 0.834 1.090 432.6
C3–H17 0.924 1.091 205.8
N4–H18 0.932 1.007 101.0
N7–H19 1.047 1.010 -23.5
C9–H20 1.328 1.092 -87.3
C9–H21 1.045 1.087 33.4
C9–H22 1.280 1.089 -82.2
C10–H23 1.065 1.090 24.8
C10–H24 1.083 1.091 8.8
C10–H25 1.122 1.089 -23.0